## Bond lengths and angles (calculated, gas phase, atoms numbered as in the SMILES, hydrogens last)

### CP(C)[C@]1(C(C)(C)C)CCCCO1

bond	length (Å)
C1-P2	1.835
P2-C3	1.844
P2-C4	1.912
C4-C5	1.570
C5-C6	1.533
C5-C7	1.535
C5-C8	1.530
C4-C9	1.535
C9-C10	1.531
C10-C11	1.521
C11-C12	1.513
C12-O13	1.419
O13-C4	1.437

angle	value (degrees)
C1-P2-C3	97.3
C1-P2-C4	100.3
C3-P2-C4	104.3
P2-C4-C5	109.0
P2-C4-C9	111.8
P2-C4-O13	98.3
C5-C4-C9	114.2
C5-C4-O13	111.2
C9-C4-O13	111.2
C4-C5-C6	110.4
C4-C5-C7	114.2
C4-C5-C8	109.5
C6-C5-C7	106.1
C6-C5-C8	108.3

### C=C(CO/C=C/OC(F)(F)F)C(=O)O

bond	length (Å)
C1=C2	1.333
C2-C3	1.506
C3-O4	1.417
O4-C5	1.350
C5=C6	1.331
C6-O7	1.398
O7-C8	1.346
C8-F9	1.336
C8-F10	1.334
C8-F11	1.318
C2-C12	1.480
C12=O13	1.208
C12-O14	1.345

angle	value (degrees)
C1-C2-C3	124.4
C1-C2-C12	122.1
C3-C2-C12	113.4
C2-C3-O4	113.2
C3-O4-C5	117.1
O4-C5-C6	127.3
C5-C6-O7	117.2
C6-O7-C8	114.5
O7-C8-F9	112.3
O7-C8-F10	112.5
O7-C8-F11	108.0
F9-C8-F10	106.9
F9-C8-F11	108.6
F10-C8-F11	108.6